## Calculated conformers (gas phase, atoms numbered as in the SMILES, hydrogens last, machine-learned potential, ±0.1 kcal/mol)

### CC#CCC(=O)NCCc1ccccc1

conformer,shape,relative energy (kcal/mol)
1,C3-C4-C5-O6 164°; C4-C5-N7-C8 173°; C5-N7-C8-C9 -86°; N7-C8-C9-C10 -58°; C8-C9-C10-C11 -81°,0.00
2,C3-C4-C5-O6 -162°; C4-C5-N7-C8 -173°; C5-N7-C8-C9 89°; N7-C8-C9-C10 59°; C8-C9-C10-C11 -95°,0.02
3,C3-C4-C5-O6 177°; C4-C5-N7-C8 178°; C5-N7-C8-C9 -80°; N7-C8-C9-C10 177°; C8-C9-C10-C11 97°,1.47

### CC#CCC(=O)NCc1ccc(C(F)(F)F)cc1

conformer,shape,relative energy (kcal/mol)
1,C3-C4-C5-O6 -178°; C4-C5-N7-C8 -178°; C5-N7-C8-C9 93°; N7-C8-C9-C10 111°; C11-C12-C13-F14 138°,0.00
2,C3-C4-C5-O6 175°; C4-C5-N7-C8 179°; C5-N7-C8-C9 -94°; N7-C8-C9-C10 65°; C11-C12-C13-F14 58°,0.01
3,C3-C4-C5-O6 -176°; C4-C5-N7-C8 -178°; C5-N7-C8-C9 93°; N7-C8-C9-C10 113°; C11-C12-C13-F14 147°,0.03
4,C3-C4-C5-O6 -176°; C4-C5-N7-C8 -178°; C5-N7-C8-C9 94°; N7-C8-C9-C10 117°; C11-C12-C13-F14 96°,0.04
5,C3-C4-C5-O6 176°; C4-C5-N7-C8 178°; C5-N7-C8-C9 -94°; N7-C8-C9-C10 63°; C11-C12-C13-F14 -142°,0.08

### CC#CCNC(=O)CBr

conformer,shape,relative energy (kcal/mol)
1,C3-C4-N5-C6 179°; C4-N5-C6-O7 -1°; N5-C6-C8-Br9 -3°,0.00
2,C3-C4-N5-C6 73°; C4-N5-C6-O7 -168°; N5-C6-C8-Br9 74°,3.88
3,C3-C4-N5-C6 155°; C4-N5-C6-O7 174°; N5-C6-C8-Br9 73°,4.91

### CC#CCNC(=O)CC1CCC1

conformer,shape,relative energy (kcal/mol)
1,C3-C4-N5-C6 -177°; C4-N5-C6-O7 -1°; N5-C6-C8-C9 130°; C6-C8-C9-C10 -174°,0.00
2,C3-C4-N5-C6 -165°; C4-N5-C6-O7 -1°; N5-C6-C8-C9 -109°; C6-C8-C9-C10 70°,0.11
3,C3-C4-N5-C6 -159°; C4-N5-C6-O7 -2°; N5-C6-C8-C9 140°; C6-C8-C9-C10 -175°,0.13
4,C3-C4-N5-C6 100°; C4-N5-C6-O7 13°; N5-C6-C8-C9 100°; C6-C8-C9-C10 -67°,0.28
5,C3-C4-N5-C6 106°; C4-N5-C6-O7 10°; N5-C6-C8-C9 110°; C6-C8-C9-C10 -175°,0.29